**Calculated bonds broken and formed (gas phase, 298.15 K, bond dissociation enthalpies in kJ/mol, from a machine-learned potential, ±2 kJ/mol)**

COCC(=O)C=CCBr + OO → COCC(=O)C=CC(O)Br + O
Broken: C-H in COCC(=O)C=CCBr 347.0, O-O in OO 209.5
Formed: C-O in COCC(=O)C=CC(O)Br 338.5, H-O in O 496.4
ΔH = 556.5 - 834.9 = -278.4 kJ/mol